Computed molecules in contact (gas phase, best geometry found, against the relaxed molecules far apart, from a machine-learned potential, ±0.1 kcal/mol)

pair: interaction energy (kcal/mol); closest contact
- methanethiol (CS) with pyrrole (c1cc[nH]c1): -4.6; H···N 2.60 Å
- O=C(F)CCl with toluene (Cc1ccccc1): -6.3; O···H 2.52 Å
- hydrogen chloride (Cl) with carbon dioxide (O=C=O): -1.8; H···O 2.21 Å
- C[C@@H](Cl)[C@@H]1CO1 with thiophene (c1ccsc1): -4.2; H···C 2.83 Å
- N#C[C@@H](N)CS with hydrogen sulfide (S): -3.5; N···H 2.62 Å
- methyl formate (COC=O) with benzonitrile (N#Cc1ccccc1): -5.2; O···H 2.32 Å
- FC[C@@H]1CO1 with acetylene (C#C): -3.8; O···H 2.22 Å
- CC#C[C@@H]1C=N1 with methane (C): -1.4; H···H 2.83 Å